# Computed conformers of CCOc1cc(CNc2coc(C(C)=O)c2C=O)c(S)cc1F (isolated molecules, atoms numbered as in the SMILES, hydrogens last, ±0.004 eV)

{"conformer": "1", "shape": "C1-C2-O3-C4 77°; C2-O3-C4-C5 7°; C5-C6-C7-N8 120°; C6-C7-N8-C9 -66°; C7-N8-C9-C10 30°; hydrogen bond N8-H···O18 2.08 Å", "energy_above_the_lowest_ev": 0.000}
{"conformer": "2", "shape": "C1-C2-O3-C4 -75°; C2-O3-C4-C5 -8°; C5-C6-C7-N8 107°; C6-C7-N8-C9 -62°; C7-N8-C9-C10 -38°; hydrogen bond N8-H···O18 2.13 Å", "energy_above_the_lowest_ev": 0.010}
{"conformer": "3", "shape": "C1-C2-O3-C4 -180°; C2-O3-C4-C5 0°; C5-C6-C7-N8 106°; C6-C7-N8-C9 165°; C7-N8-C9-C10 17°; hydrogen bond N8-H···O18 2.16 Å", "energy_above_the_lowest_ev": 0.031}
{"conformer": "4", "shape": "C1-C2-O3-C4 -55°; C2-O3-C4-C5 143°; C5-C6-C7-N8 105°; C6-C7-N8-C9 161°; C7-N8-C9-C10 27°; hydrogen bond N8-H···O18 2.12 Å", "energy_above_the_lowest_ev": 0.106}
{"conformer": "5", "shape": "C1-C2-O3-C4 -156°; C2-O3-C4-C5 144°; C5-C6-C7-N8 -97°; C6-C7-N8-C9 -170°; C7-N8-C9-C10 -20°; hydrogen bond N8-H···O18 2.17 Å", "energy_above_the_lowest_ev": 0.131}